## Computed conformers of Clc1ccc2cc(C3CC3)oc2c1 (isolated molecules, atoms numbered as in the SMILES, hydrogens last, ±0.4 kJ/mol)

conformer,shape,energy above the lowest (kJ/mol)
1,C6-C7-C8-C9 18°,0.00
2,C6-C7-C8-C9 -34°,2.92